Calculated bonds broken and formed (gas phase, 298.15 K, bond dissociation enthalpies in kJ/mol, ±2 kJ/mol):

CN=C(CC(C)=O)OC + bromine, BrBr → CN=C(CBr)OC + CC(=O)Br
Broken: C-C in CN=C(CC(C)=O)OC 317.6, Br-Br in bromine, BrBr 192.5
Formed: C-Br in CN=C(CBr)OC 257.4, C-Br in CC(=O)Br 290.0
ΔH = 510.1 - 547.4 = -37.3 kJ/mol